Computed geometry (isolated molecules, Å, at the energy minimum):

16
C6H3F3N2O2
C 2.01 -0.26 -1.75
C -2.37 0.09 1.83
O -2.22 1.08 2.71
N -0.23 0.87 1.03
F 3.14 0.15 -1.18
N -1.25 -0.99 -0.05
C -0.22 -1.07 -0.88
H -1.38 1.51 2.53
C 0.81 0.79 0.19
C 0.86 -0.18 -0.79
C -1.20 -0.03 0.86
O -3.32 -0.63 1.80
H -0.23 -1.85 -1.62
H 1.61 1.50 0.32
F 2.19 -1.50 -2.20
F 1.80 0.52 -2.82
SMILES: O=C(O)c1ncc(C(F)(F)F)cn1

40
C12H19N5O2SSi
H 1.12 2.37 -2.22
O -1.86 -2.68 3.13
Si 0.81 -0.05 -2.27
H 1.14 1.69 -0.60
H -0.15 -1.28 -4.21
C -0.27 -0.28 -3.78
H 0.01 0.43 -4.56
C -1.04 -2.82 0.04
C 0.63 1.52 3.48
C 0.61 1.66 -1.56
H 1.37 2.17 3.92
H -0.47 3.49 0.26
C -0.40 -0.57 3.16
C 0.20 -1.29 -1.00
O 0.20 -2.69 4.53
S -0.50 -2.32 3.35
H -0.45 4.23 -1.35
H 1.37 -2.86 2.29
H -2.08 -0.42 1.82
H -1.37 2.10 -2.31
N -0.21 2.12 2.64
H -1.98 3.79 -0.59
N 0.37 -2.92 2.09
C 0.04 -2.47 0.80
C -0.94 3.49 -0.72
H 3.01 0.28 -3.34
C 2.59 -0.44 -2.63
C -1.27 0.11 2.31
N -0.93 -2.06 -1.09
H 1.30 -0.30 4.45
C -0.84 2.11 -1.35
H 3.18 -0.39 -1.72
H -1.85 -3.51 0.22
C 0.59 0.16 3.78
H -1.56 -2.07 -1.87
H 2.70 -1.44 -3.05
N -1.18 1.41 2.06
H -1.36 1.39 -0.71
N 0.80 -1.53 0.17
H -1.32 -0.12 -3.56
SMILES: CCC[Si](C)(C)c1nc(NS(=O)(=O)c2ccnnc2)c[nH]1